## Conformers (computed, gas phase, atoms numbered as in the SMILES, hydrogens last, machine-learned potential, ±0.4 kJ/mol)

### Nc1ccc(/C=C\[C@@H](O)[N+](=O)[O-])cc1

| conformer | shape | relative energy (kJ/mol) |
| --- | --- | --- |
| 1 | H15-N1-C2-C3 -26°; C4-C5-C6-C7 39°; C6-C7-C8-O9 128°; C7-C8-O9-H22 66°; C7-C8-N10-O11 90° | 0.00 |
| 2 | H15-N1-C2-C3 157°; C4-C5-C6-C7 146°; C6-C7-C8-O9 97°; C7-C8-O9-H22 56°; C7-C8-N10-O11 -84° | 1.96 |
| 3 | H15-N1-C2-C3 -24°; C4-C5-C6-C7 -38°; C6-C7-C8-O9 101°; C7-C8-O9-H22 155°; C7-C8-N10-O11 -144°; hydrogen bond O9-H···O11 2.05 Å | 3.57 |
| 4 | H15-N1-C2-C3 -24°; C4-C5-C6-C7 -51°; C6-C7-C8-O9 -21°; C7-C8-O9-H22 42°; C7-C8-N10-O11 78° | 7.25 |
| 5 | H15-N1-C2-C3 156°; C4-C5-C6-C7 -81°; C6-C7-C8-O9 129°; C7-C8-O9-H22 71°; C7-C8-N10-O11 -91° | 10.55 |

### OCC/C=C\CF

| conformer | shape | relative energy (kJ/mol) |
| --- | --- | --- |
| 1 | H8-O1-C2-C3 60°; O1-C2-C3-C4 -70°; C2-C3-C4-C5 90°; C4-C5-C6-F7 -107° | 0.00 |
| 2 | H8-O1-C2-C3 62°; O1-C2-C3-C4 -62°; C2-C3-C4-C5 97°; C4-C5-C6-F7 123° | 1.28 |
| 3 | H8-O1-C2-C3 -176°; O1-C2-C3-C4 64°; C2-C3-C4-C5 128°; C4-C5-C6-F7 -121° | 6.90 |
| 4 | H8-O1-C2-C3 -179°; O1-C2-C3-C4 175°; C2-C3-C4-C5 108°; C4-C5-C6-F7 122° | 7.67 |
| 5 | H8-O1-C2-C3 -36°; O1-C2-C3-C4 -60°; C2-C3-C4-C5 101°; C4-C5-C6-F7 -21° | 7.72 |

### COc1cc(S)cc(C=O)c1

| conformer | shape | relative energy (kJ/mol) |
| --- | --- | --- |
| 1 | C1-O2-C3-C4 180°; C4-C5-S6-H16 -1°; C7-C8-C9-O10 180° | 0.00 |
| 2 | C1-O2-C3-C4 -1°; C4-C5-S6-H16 177°; C7-C8-C9-O10 0° | 1.85 |
| 3 | C1-O2-C3-C4 -180°; C4-C5-S6-H16 176°; C7-C8-C9-O10 0° | 2.74 |
| 4 | C1-O2-C3-C4 180°; C4-C5-S6-H16 0°; C7-C8-C9-O10 0° | 3.76 |
| 5 | C1-O2-C3-C4 1°; C4-C5-S6-H16 -1°; C7-C8-C9-O10 -179° | 5.11 |

### CCOc1nnno1

| conformer | shape | relative energy (kJ/mol) |
| --- | --- | --- |
| 1 | C1-C2-O3-C4 -179°; C2-O3-C4-N5 0° | 0.00 |
| 2 | C1-C2-O3-C4 80°; C2-O3-C4-N5 2° | 0.66 |
| 3 | C1-C2-O3-C4 180°; C2-O3-C4-N5 180° | 10.66 |
| 4 | C1-C2-O3-C4 78°; C2-O3-C4-N5 -176° | 12.00 |

### CS(=O)(=O)c1coc(Cc2ccccc2)n1

| conformer | shape | relative energy (kJ/mol) |
| --- | --- | --- |
| 1 | C1-S2-C5-C6 -122°; O7-C8-C9-C10 -74°; C8-C9-C10-C11 123° | 0.00 |
| 2 | C1-S2-C5-C6 122°; O7-C8-C9-C10 72°; C8-C9-C10-C11 71° | 0.37 |
| 3 | C1-S2-C5-C6 -122°; O7-C8-C9-C10 75°; C8-C9-C10-C11 -107° | 0.38 |
| 4 | C1-S2-C5-C6 122°; O7-C8-C9-C10 -74°; C8-C9-C10-C11 -97° | 0.95 |

### FC[C@H]1CC[C@@H](C2CC2)CC1

| conformer | shape | relative energy (kJ/mol) |
| --- | --- | --- |
| 1 | F1-C2-C3-C4 61°; C5-C6-C7-C8 -153°; C2 on C3 axial; C7 on C6 equatorial | 0.00 |
| 2 | F1-C2-C3-C4 -64°; C5-C6-C7-C8 -153°; C2 on C3 axial; C7 on C6 equatorial | 4.61 |
| 3 | F1-C2-C3-C4 176°; C5-C6-C7-C8 75°; C2 on C3 axial; C7 on C6 equatorial | 6.97 |
| 4 | F1-C2-C3-C4 -64°; C5-C6-C7-C8 77°; C2 on C3 axial; C7 on C6 equatorial | 11.34 |
| 5 | F1-C2-C3-C4 -60°; C5-C6-C7-C8 -81° | 19.48 |